Vibrations of C=C[C@]1(Br)Nc2nnsc2CCC1(CC)CC, C12H18BrN3S (calculated, isolated molecules, harmonic)

Frequencies (harmonic, cm-1): 31, 50, 89, 104, 119, 125, 163, 187, 199, 208, 217, 233, 266, 283, 295, 321, 324, 340, 363, 378, 392, 461, 478, 517, 523, 567, 582, 598, 622, 674, 715, 725, 734, 760, 778, 806, 834, 877, 900, 944, 947, 963, 1022, 1024, 1038, 1048, 1057, 1071, 1084, 1099, 1106, 1167, 1186, 1198, 1223, 1262, 1269, 1298, 1317, 1326, 1329, 1342, 1349, 1384, 1391, 1393, 1410, 1420, 1424, 1456, 1480, 1489, 1499, 1502, 1509, 1516, 1519, 1527, 1539, 1618, 1675, 3030, 3039, 3046, 3050, 3053, 3068, 3080, 3087, 3098, 3115, 3116, 3119, 3130, 3156, 3156, 3215, 3248, 3547
Zero-point energy: 763 kJ/mol
Entropy at 298.15 K (vibrations below 60 cm^-1 counted as 60): 550.8 J/(mol K)
Rotational constants (GHz): 0.465, 0.285, 0.253